Tautomers (calculated, isolated molecules, 298.15 K, from a machine-learned potential, ±3 kJ/mol)

tautomer A	tautomer B	ΔH (A to B) (kJ/mol)	ΔG (A to B) (kJ/mol)
CC(=O)Nc1ccc(-c2ccccc2)o1	C=C(O)N=C1CC=C(c2ccccc2)O1	118	121
CC(=O)Nc1ccc(-c2ccccc2)o1	CC(O)=Nc1ccc(-c2ccccc2)o1	29	33
CC(=O)Nc1ccc(-c2ccccc2)o1	C=C(O)Nc1ccc(-c2ccccc2)o1	100	102
CC(=O)Nc1ccc(-c2ccccc2)o1	CC(=O)N=C1CC=C(c2ccccc2)O1	43	45
C#CCC=Cc1cccc(C(C)=O)c1	C#CCC=Cc1cccc(C(=C)O)c1	52	53